Heats of reaction (computed, gas phase, 298.15 K, from a machine-learned potential, ±4 kJ/mol):

reaction	type	heat of reaction (kJ/mol)
CS(=O)(=O)N1CCC(c2ccccc2)CC1 + nitric acid (O[N+](=O)[O-]) -> CS(=O)(=O)N1CCC(c2cccc([N+](=O)[O-])c2)CC1 + water (O)	nitration of the aromatic ring with nitric acid	-127.8
CS(=O)(=O)N1CCC(c2ccccc2)CC1 + chlorine (ClCl) -> CS(=O)(=O)N1CCC(c2ccccc2Cl)CC1 + hydrogen chloride (Cl)	chlorination of the aromatic ring	-121.8
CS(=O)(=O)N1CCC(c2ccccc2)CC1 + nitric acid (O[N+](=O)[O-]) -> CS(=O)(=O)N1CCC(c2ccc([N+](=O)[O-])cc2)CC1 + water (O)	nitration of the aromatic ring with nitric acid	-127.7
CS(=O)(=O)N1CCC(c2ccccc2)CC1 + chlorine (ClCl) -> CS(=O)(=O)N1CCC(c2ccccc2)CC1Cl + hydrogen chloride (Cl)	chlorination of a saturated carbon	-142.4
CS(=O)(=O)N1CCC(c2ccccc2)CC1 + chlorine (ClCl) -> CS(=O)(=O)N1CCC(c2ccccc2)C(Cl)C1 + hydrogen chloride (Cl)	chlorination of a saturated carbon	-118.1
CS(=O)(=O)N1CCC(c2ccccc2)CC1 + chlorine (ClCl) -> CS(=O)(=O)N1CCC(c2ccc(Cl)cc2)CC1 + hydrogen chloride (Cl)	chlorination of the aromatic ring	-122.7